# Computed reaction energies (gas phase, 298.15 K, machine-learned potential, ±3 kJ/mol)

reaction,heat of reaction (kJ/mol)
CC1CCC2CSC2C1 + chlorine (ClCl) → CC1CCC2CSC2C1Cl + hydrogen chloride (Cl),-130
CC1CCC2CSC2C1 + hydrogen peroxide (OO) → CC1CCC2CS(=O)C2C1 + water (O),-228
COC(=O)C[Si](C)(C)c1cncc(O)c1O + chlorine (ClCl) → COC(=O)C[Si](C)(C)c1c(Cl)ncc(O)c1O + hydrogen chloride (Cl),-135
COC(=O)C[Si](C)(C)c1cncc(O)c1O + chlorine (ClCl) → COC(=O)C[Si](C)(C)c1cnc(Cl)c(O)c1O + hydrogen chloride (Cl),-130
CC(CO)c1ccc(N)cc1 + chlorine (ClCl) → CC(CO)c1ccc(N)c(Cl)c1 + hydrogen chloride (Cl),-128
CC(CO)c1ccc(N)cc1 + nitric acid (O[N+](=O)[O-]) → CC(CO)c1ccc(N)c([N+](=O)[O-])c1 + water (O),-135